**Bond dissociation enthalpy by substituent (computed, isolated molecules, 298.15 K, machine-learned potential, ±2 kJ/mol)**

substituent: molecule, product, bond dissociation enthalpy (kJ/mol)
carbamoyl: N=C(CC(N)=O)OCCCl, N=C([CH]C(N)=O)OCCCl + [H], 386
methyl: CCC(=N)OCCCl, C[CH]C(=N)OCCCl + [H], 386
cyclobutyl: N=C(CC1CCC1)OCCCl, N=C([CH]C1CCC1)OCCCl + [H], 386
ethyl: CCCC(=N)OCCCl, CC[CH]C(=N)OCCCl + [H], 391
H: CC(=N)OCCCl, [CH2]C(=N)OCCCl + [H], 403

mercapto: O=C(NCO)NCS, O=C([N]CS)NCO + [H], 432
isopropyl: CC(C)CNC(=O)NCO, CC(C)C[N]C(=O)NCO + [H], 433
carbamoyl: NC(=O)CNC(=O)NCO, NC(=O)C[N]C(=O)NCO + [H], 437
bromo: O=C(NCO)NCBr, O=C([N]CBr)NCO + [H], 438
dimethylamino: CN(C)CNC(=O)NCO, CN(C)C[N]C(=O)NCO + [H], 443

ethyl: CCC(NC(=O)c1ccccc1)C(=O)O, CCC(NC(=O)c1c[c]ccc1)C(=O)O + [H], 472
ethynyl: C#CC(NC(=O)c1ccccc1)C(=O)O, C#CC(NC(=O)c1c[c]ccc1)C(=O)O + [H], 473
chloro: O=C(NC(Cl)C(=O)O)c1ccccc1, O=C(NC(Cl)C(=O)O)c1c[c]ccc1 + [H], 473
acetamido: CC(=O)NC(NC(=O)c1ccccc1)C(=O)O, CC(=O)NC(NC(=O)c1c[c]ccc1)C(=O)O + [H], 473
nitro: O=C(NC(C(=O)O)[N+](=O)[O-])c1ccccc1, O=C(NC(C(=O)O)[N+](=O)[O-])c1c[c]ccc1 + [H], 474